## Proton affinities of CC(=O)C1CN(S(C)(=O)=O)CCO1, calculated (gas phase, 298.15 K, machine-learned potential, ±0.6 kcal/mol)

ion formed	atom	proton affinity (kcal/mol)
CC(=[OH+])C1CN(S(C)(=O)=O)CCO1	O	202.9
CC(=O)C1CN(S(C)(=O)=[OH+])CCO1	O	197.5
CC(=O)C1CN(S(C)(=O)=O)CC[OH+]1	O	196.3